Isomers (calculated, isolated molecules, 298.15 K)

C5H11NO2 (±0.18 kcal/mol)

| isomer | ΔH relative to the lowest isomer listed (kcal/mol) |
| --- | --- |
| NC/C(O)=C\CCO | 1.1 |
| NC/C(O)=C/CCO | 0.0 |

C13H23NS (±0.2 kcal/mol)

| isomer | ΔH relative to the lowest isomer listed (kcal/mol) |
| --- | --- |
| C1CC[C@H]2N[C@@H]3CCCC[C@H]3C[C@H]2SC1 | 6.7 |
| C1CC[C@H]2N[C@H]3CCCC[C@H]3C[C@@H]2SC1 | 4.0 |
| C1CC[C@H]2N[C@H]3CCCC[C@@H]3C[C@H]2SC1 | 3.4 |
| C1CC[C@H]2N[C@H]3CCCC[C@@H]3C[C@@H]2SC1 | 0.0 |

C12H15N7O (±0.9 kcal/mol)

| isomer | ΔH relative to the lowest isomer listed (kcal/mol) |
| --- | --- |
| C[C@H](/C=C/c1ccnnc1)N(N)COc1cnncn1 | 73.4 |
| NCc1[nH]c(NO)c2nncc(CCc3cnc[nH]3)c12 | 42.7 |
| C(=C\[C@H]1CO[C@@H](NCc2nn[nH]n2)C1)/c1ncccn1 | 32.2 |
| CN(c1nnn[nH]1)[C@H]1C[C@@H]1NC(=O)Nc1ccccc1 | 13.0 |
| CNc1ccc(NC(=O)N[C@H]2CCc3ncnnc32)[nH]1 | 0.0 |

C15H16BrN3O2S (±0.3 kcal/mol)

| isomer | ΔH relative to the lowest isomer listed (kcal/mol) |
| --- | --- |
| C[C@H](C/C=N\c1ccnc(S(C)(=O)=O)n1)c1ccccc1Br | 2.5 |
| C[C@H](C/C=N/c1ccnc(S(C)(=O)=O)n1)c1ccccc1Br | 0.0 |

C10H17NO3 (±0.2 kcal/mol)

| isomer | ΔH relative to the lowest isomer listed (kcal/mol) |
| --- | --- |
| C=C[C@H](OC/C=C\C(C)(C)C)[N+](=O)[O-] | 4.8 |
| C=C[C@H](OC/C=C/C(C)(C)C)[N+](=O)[O-] | 0.0 |

C4H5N3O2 (±0.4 kcal/mol)

| isomer | ΔH relative to the lowest isomer listed (kcal/mol) |
| --- | --- |
| Cn1cncc1[N+](=O)[O-] | 77.2 |
| N#CNC(=O)N[C@H]1CO1 | 33.5 |
| CC(=O)Nc1ncon1 | 23.4 |
| NC(=O)c1cc(N)no1 | 23.2 |
| O=C(O)Cn1ccnn1 | 23.1 |
| CC(=O)Nc1nnco1 | 17.9 |
| Nc1cc(C(=O)O)n[nH]1 | 4.2 |
| COc1ncnc(O)n1 | 0.0 |

C11H15F3N4OS (±0.3 kcal/mol)

| isomer | ΔH relative to the lowest isomer listed (kcal/mol) |
| --- | --- |
| CC(=O)N1[C@H](F)S[C@](N)(C(F)F)Cc2c[nH]nc2[C@H]1C | 2.5 |
| CC(=O)N1[C@@H](C)c2n[nH]cc2C[C@@](N)(C(F)F)S[C@H]1F | 0.9 |
| CC(=O)N1[C@H](F)S[C@@](N)(C(F)F)Cc2c[nH]nc2[C@H]1C | 0.6 |
| CC(=O)N1[C@@H](C)c2n[nH]cc2C[C@](N)(C(F)F)S[C@H]1F | 0.0 |

C8H8FNO4S (±0.2 kcal/mol)

| isomer | ΔH relative to the lowest isomer listed (kcal/mol) |
| --- | --- |
| O=[N+]([O-])c1occc1O[C@H]1CC[C@]1(F)S | 3.0 |
| O=[N+]([O-])c1occc1O[C@H]1CC[C@@]1(F)S | 0.0 |